Geometry, computed (isolated molecules, Å, at the energy minimum):

CS(=O)(=O)/C=C/C=C/C=C\Br, C7H9BrO2S:

20
C7H9BrO2S
O -0.999 0.657 3.855
H -1.518 3.337 3.170
H -0.091 -2.631 -2.768
C -0.836 0.207 1.324
C 0.115 -0.008 0.405
H -1.789 -0.305 1.339
H 1.601 -3.010 -4.436
C 0.829 -2.063 -2.696
C 0.952 -1.132 -1.599
H -1.341 3.130 1.403
C -1.634 2.652 2.333
O 0.801 1.788 2.560
S -0.544 1.301 2.659
C -0.024 -0.942 -0.688
C 1.747 -2.299 -3.640
Br 3.414 -1.436 -3.725
H 1.875 -0.570 -1.515
H 1.046 0.542 0.494
H -2.655 2.283 2.289
H -0.949 -1.502 -0.763

Rotational constants (GHz): 2.140, 0.163, 0.156

CS(=O)(=O)/C=C/C=C/C=C/C=O, C8H10O3S:

22
C8H10O3S
H -2.327 -3.218 -1.705
C -2.720 -2.918 -0.741
H 0.650 2.104 1.400
S 2.323 2.739 -0.238
H -1.034 0.196 1.173
C -0.595 -0.053 0.213
H -0.656 -1.326 -1.461
C -2.204 -1.886 -0.049
O 1.976 4.116 -0.047
H -4.217 -3.346 0.781
C 3.699 2.381 0.807
H -2.641 -1.632 0.913
H 0.955 0.508 -1.213
C -3.845 -3.686 -0.203
C 1.029 1.772 0.443
C 0.518 0.745 -0.249
C -1.095 -1.081 -0.501
O 2.620 2.236 -1.547
H 3.948 1.328 0.721
H 3.451 2.652 1.829
O -4.352 -4.630 -0.768
H 4.517 3.000 0.443

Rotational constants (GHz): 3.851, 0.191, 0.189